**Conformers (computed, isolated molecules, atoms numbered as in the SMILES, hydrogens last, machine-learned potential, ±0.004 eV)**

CS[C@]1(/N=N/C2CNNC2)CCNC[C@H]1OC(F)(F)F

| conformer | shape | relative energy (eV) |
| --- | --- | --- |
| 1 | C1-S2-C3-N4 78°; S2-C3-N4-N5 -100°; N4-N5-C6-C7 143°; C14-C15-O16-C17 -102°; C15-O16-C17-F18 -63°; S2 on C3 axial; N4 on C3 equatorial; O16 on C15 axial | 0.000 |
| 2 | C1-S2-C3-N4 -75°; S2-C3-N4-N5 17°; N4-N5-C6-C7 130°; C14-C15-O16-C17 -114°; C15-O16-C17-F18 59°; S2 on C3 axial; N4 on C3 equatorial; O16 on C15 axial | 0.102 |
| 3 | C1-S2-C3-N4 -60°; S2-C3-N4-N5 -118°; N4-N5-C6-C7 111°; C14-C15-O16-C17 -105°; C15-O16-C17-F18 178°; S2 on C3 axial; N4 on C3 equatorial; O16 on C15 axial | 0.223 |
| 4 | C1-S2-C3-N4 -47°; S2-C3-N4-N5 -94°; N4-N5-C6-C7 136°; C14-C15-O16-C17 -100°; C15-O16-C17-F18 -63°; S2 on C3 equatorial; N4 on C3 axial; O16 on C15 equatorial | 0.254 |
| 5 | C1-S2-C3-N4 72°; S2-C3-N4-N5 -94°; N4-N5-C6-C7 -101°; C14-C15-O16-C17 -102°; C15-O16-C17-F18 178° | 0.410 |

CS[C@]1(/N=N/C2CNNC2)CCNC[C@@H]1OC(F)(F)F

| conformer | shape | relative energy (eV) |
| --- | --- | --- |
| 1 | C1-S2-C3-N4 -48°; S2-C3-N4-N5 135°; N4-N5-C6-C7 126°; C14-C15-O16-C17 89°; C15-O16-C17-F18 -67°; S2 on C3 axial; N4 on C3 equatorial; O16 on C15 equatorial | 0.000 |
| 2 | C1-S2-C3-N4 -65°; S2-C3-N4-N5 4°; N4-N5-C6-C7 132°; C14-C15-O16-C17 106°; C15-O16-C17-F18 -176°; S2 on C3 axial; N4 on C3 equatorial; O16 on C15 equatorial | 0.005 |
| 3 | C1-S2-C3-N4 76°; S2-C3-N4-N5 -7°; N4-N5-C6-C7 135°; C14-C15-O16-C17 110°; C15-O16-C17-F18 -56°; S2 on C3 axial; N4 on C3 equatorial; O16 on C15 equatorial | 0.024 |
| 4 | C1-S2-C3-N4 -52°; S2-C3-N4-N5 -136°; N4-N5-C6-C7 -134°; C14-C15-O16-C17 110°; C15-O16-C17-F18 -59°; S2 on C3 axial; N4 on C3 equatorial; O16 on C15 equatorial | 0.054 |
| 5 | C1-S2-C3-N4 -61°; S2-C3-N4-N5 101°; N4-N5-C6-C7 145°; C14-C15-O16-C17 103°; C15-O16-C17-F18 -178° | 0.167 |

N#CCCC=N

| conformer | shape | relative energy (eV) |
| --- | --- | --- |
| 1 | C2-C3-C4-C5 180°; C3-C4-C5-N6 1° | 0.000 |
| 2 | C2-C3-C4-C5 -71°; C3-C4-C5-N6 -10° | 0.040 |
| 3 | C2-C3-C4-C5 61°; C3-C4-C5-N6 115° | 0.065 |
| 4 | C2-C3-C4-C5 -176°; C3-C4-C5-N6 -114° | 0.092 |
| 5 | C2-C3-C4-C5 -61°; C3-C4-C5-N6 128° | 0.112 |

C=CCC(=N)C[S@](C)=O

| conformer | shape | relative energy (eV) |
| --- | --- | --- |
| 1 | C1-C2-C3-C4 113°; C2-C3-C4-N5 114°; C3-C4-C6-S7 -80°; C4-C6-S7-C8 178° | 0.000 |
| 2 | C1-C2-C3-C4 -110°; C2-C3-C4-N5 -118°; C3-C4-C6-S7 72°; C4-C6-S7-C8 52° | 0.015 |
| 3 | C1-C2-C3-C4 -112°; C2-C3-C4-N5 -109°; C3-C4-C6-S7 -135°; C4-C6-S7-C8 55°; hydrogen bond N5-H···O9 2.16 Å | 0.019 |
| 4 | C1-C2-C3-C4 -14°; C2-C3-C4-N5 104°; C3-C4-C6-S7 -83°; C4-C6-S7-C8 177° | 0.022 |
| 5 | C1-C2-C3-C4 116°; C2-C3-C4-N5 -69°; C3-C4-C6-S7 77°; C4-C6-S7-C8 63° | 0.038 |